Tautomers (computed, isolated molecules, 298.15 K, from a machine-learned potential, ±0.3 kcal/mol)

tautomer A: tautomer B; ΔH (A to B) (kcal/mol); ΔG (A to B) (kcal/mol)
- NCc1nc[nH]n1: NCc1ncn[nH]1; -1.6; -1.3
- NCc1nnc[nH]1: NCc1ncn[nH]1; -5.7; -5.5
- OC(O)=CBCBr: O=C(O)CBCBr; -12.0; -12.1
- C#CCOC(O)C=S: C#CCOC(=O)CS; -25.9; -26.5
- C#CCOC(O)=CS: C#CCOC(=O)CS; -20.6; -21.3
- NC(O)=CBr: N=C(O)CBr; -10.8; -10.6
- NC(=O)CBr: N=C(O)CBr; 12.1; 12.6